Deprotonation enthalpies of C#CC1CC(O)C(=O)O1 (calculated, isolated molecules, 298.15 K, ±0.5 kcal/mol)

ion formed	atom	deprotonation enthalpy (kcal/mol)
C#CC1CC([O-])C(=O)O1	O	356.9
[C-]#CC1CC(O)C(=O)O1	C	362.2
C#CC1C[C-](O)C(=O)O1	C	364.8